# Tautomers, computed (gas phase, 298.15 K, from a machine-learned potential, ±0.4 kcal/mol)

| tautomer A | tautomer B | ΔH (A to B) (kcal/mol) | ΔG (A to B) (kcal/mol) | B at equilibrium (%) |
| --- | --- | --- | --- | --- |
| CCCC(O)=C(O)C=O | C=CCC(O)C(O)C=O | 11.8 | 11.4 | <1 |
| C=CCC(O)C(O)=CO | C=CCC(O)C(O)C=O | -7.8 | -7.4 | >99 |
| CC=CC(O)C(O)C=O | C=CCC(O)C(O)C=O | 1.3 | 1.4 | 9 |
| CC=CC(=O)C(O)CO | C=CCC(O)C(O)C=O | 7.2 | 7.5 | <1 |